Computed geometry of O=C(O)CCOCOC[N+](=O)[O-], C5H9NO6 (gas phase, Å, at the energy minimum)

21
C5H9NO6
O -0.5913 -1.7445 -1.0899
C -1.2542 -1.0068 -1.7720
O -1.4168 -1.1872 -3.0945
C -2.0198 0.1915 -1.2788
C -1.5395 0.6382 0.0779
O -0.2256 1.1542 -0.0921
C 0.4262 1.4035 1.1096
O 0.7059 0.2134 1.8289
C 1.5299 -0.6675 1.1760
N 3.0006 -0.3049 1.3334
O 3.2944 0.7731 1.8147
O 3.7818 -1.1487 0.9286
H -0.9228 -1.9838 -3.3269
H -3.0732 -0.0906 -1.2333
H -1.9327 0.9945 -2.0086
H -1.5259 -0.2029 0.7713
H -2.1913 1.4201 0.4770
H 1.3459 1.9271 0.8630
H -0.1894 1.9909 1.7915
H 1.4364 -1.6508 1.6218
H 1.3614 -0.7188 0.1024

Rotational constants (GHz): 1.599, 0.489, 0.406